## Calculated reaction thermochemistry (gas phase, 298.15 K, from a machine-learned potential, ±3 kJ/mol)

reaction                                                                    type                                             heat of reaction (kJ/mol)
CN(C)C(=O)C(=O)Br + Cl -> CN(C)C(=O)C(=O)Cl + Br                            exchange of bromine for chlorine                 6
CN(C)C(=O)C(=O)Br + ClCl -> CN(CCl)C(=O)C(=O)Br + Cl                        chlorination of a saturated carbon               -118
CC(=O)Oc1ccc2nc(CO)[nH]c2c1 + ClCl -> CC(=O)Oc1ccc2nc(C(O)Cl)[nH]c2c1 + Cl  chlorination of a saturated carbon               -138
CC(=O)Oc1ccc2nc(CO)[nH]c2c1 + ClCl -> CC(=O)Oc1cc2[nH]c(CO)nc2cc1Cl + Cl    chlorination of the aromatic ring                -117
C=CC(O)CC#N + C -> C#N + C=CC(O)CC                                          exchange of groups with methane                  39
C=CC(O)CC#N + ClCl -> C=CC(O)C(Cl)C#N + Cl                                  chlorination of a saturated carbon               -98
COc1ccc(C=CN)cc1 + ClCl -> NC=Cc1ccc(OCCl)cc1 + Cl                          chlorination of a saturated carbon               -127
COc1ccc(C=CN)cc1 + ClCl -> COc1ccc(C=CN)c(Cl)c1 + Cl                        chlorination of the aromatic ring                -124
COC(=O)n1cnnc1 + ClCl -> COC(=O)n1cnnc1Cl + Cl                              chlorination of the aromatic ring                -94
COC(=O)n1cnnc1 + O[N+](=O)[O-] -> COC(=O)n1cnnc1[N+](=O)[O-] + O            nitration of the aromatic ring with nitric acid  -62